# Conformers (calculated, gas phase, atoms numbered as in the SMILES, hydrogens last, from a machine-learned potential, ±0.4 kJ/mol)

## CO[C@@]1(OCC[P@](C)c2nsc(SC)n2)OCS[C@@H]1C(=O)O

conformer  shape                                                                                      relative energy (kJ/mol)
1          C1-O2-C3-O4 61°; O2-C3-O4-C5 60°; C3-O4-C5-C6 -162°; O4-C5-C6-P7 -78°; C5-C6-P7-C8 -176°   0.0
2          C1-O2-C3-O4 -175°; O2-C3-O4-C5 63°; C3-O4-C5-C6 -144°; O4-C5-C6-P7 -74°; C5-C6-P7-C8 48°   10.5
3          C1-O2-C3-O4 -55°; O2-C3-O4-C5 165°; C3-O4-C5-C6 161°; O4-C5-C6-P7 178°; C5-C6-P7-C8 -77°   11.0
4          C1-O2-C3-O4 60°; O2-C3-O4-C5 61°; C3-O4-C5-C6 -170°; O4-C5-C6-P7 -179°; C5-C6-P7-C8 -76°   11.4
5          C1-O2-C3-O4 -58°; O2-C3-O4-C5 123°; C3-O4-C5-C6 176°; O4-C5-C6-P7 -177°; C5-C6-P7-C8 -81°  12.8

## CO[C@@]1(OCC[P@](C)c2nsc(SC)n2)OCS[C@H]1C(=O)O

conformer  shape                                                                                                                     relative energy (kJ/mol)
1          C1-O2-C3-O4 -57°; O2-C3-O4-C5 173°; C3-O4-C5-C6 161°; O4-C5-C6-P7 -63°; C5-C6-P7-C8 66°                                   0.0
2          C1-O2-C3-O4 -62°; O2-C3-O4-C5 -61°; C3-O4-C5-C6 -113°; O4-C5-C6-P7 175°; C5-C6-P7-C8 43°                                  3.5
3          C1-O2-C3-O4 -60°; O2-C3-O4-C5 178°; C3-O4-C5-C6 178°; O4-C5-C6-P7 61°; C5-C6-P7-C8 25°                                    7.3
4          C1-O2-C3-O4 60°; O2-C3-O4-C5 56°; C3-O4-C5-C6 -177°; O4-C5-C6-P7 58°; C5-C6-P7-C8 -95°; hydrogen bond O22-H···O16 2.05 Å  8.4
5          C1-O2-C3-O4 -54°; O2-C3-O4-C5 180°; C3-O4-C5-C6 -166°; O4-C5-C6-P7 -176°; C5-C6-P7-C8 -77°                                13.9

## CC(C)(C)[C@@H]1CCNCO1

conformer  shape                                  relative energy (kJ/mol)
1          C1-C2-C5-C6 63°; C2 on C5 equatorial   0.0
2          C1-C2-C5-C6 -58°; C2 on C5 equatorial  13.2
3          C1-C2-C5-C6 -55°                       24.2

## CC(=O)C[C@@H](C#N)CCF

conformer  shape                                                                    relative energy (kJ/mol)
1          C1-C2-C4-C5 160°; C2-C4-C5-C6 175°; C4-C5-C8-C9 -56°; C5-C8-C9-F10 73°   0.0
2          C1-C2-C4-C5 -165°; C2-C4-C5-C6 71°; C4-C5-C8-C9 -64°; C5-C8-C9-F10 69°   5.4
3          C1-C2-C4-C5 168°; C2-C4-C5-C6 164°; C4-C5-C8-C9 174°; C5-C8-C9-F10 179°  5.6
4          C1-C2-C4-C5 101°; C2-C4-C5-C6 -66°; C4-C5-C8-C9 56°; C5-C8-C9-F10 52°    6.3
5          C1-C2-C4-C5 171°; C2-C4-C5-C6 -60°; C4-C5-C8-C9 171°; C5-C8-C9-F10 -61°  6.7